Conformers (calculated, gas phase, atoms numbered as in the SMILES, hydrogens last, machine-learned potential, ±0.004 eV)

OCC[C@@H](/N=N/c1ccccc1)[C@@]1(Br)CN1

conformer,shape,ΔE (eV)
1,H17-O1-C2-C3 -75°; O1-C2-C3-C4 50°; C2-C3-C4-N5 59°; C3-C4-N5-N6 -93°; N5-N6-C7-C8 -177°; hydrogen bond O1-H···N6 2.23 Å,0.000
2,H17-O1-C2-C3 25°; O1-C2-C3-C4 56°; C2-C3-C4-N5 145°; C3-C4-N5-N6 -109°; N5-N6-C7-C8 11°; hydrogen bond O1-H···N16 1.97 Å,0.059
3,H17-O1-C2-C3 50°; O1-C2-C3-C4 65°; C2-C3-C4-N5 175°; C3-C4-N5-N6 -104°; N5-N6-C7-C8 6°,0.106
4,H17-O1-C2-C3 59°; O1-C2-C3-C4 -68°; C2-C3-C4-N5 91°; C3-C4-N5-N6 -92°; N5-N6-C7-C8 -9°; hydrogen bond O1-H···N6 2.08 Å,0.109
5,H17-O1-C2-C3 -64°; O1-C2-C3-C4 -174°; C2-C3-C4-N5 -176°; C3-C4-N5-N6 -105°; N5-N6-C7-C8 177°,0.120

OCC[C@@H](/N=N/c1ccccc1)[C@]1(Br)CN1

conformer,shape,ΔE (eV)
1,H17-O1-C2-C3 -62°; O1-C2-C3-C4 69°; C2-C3-C4-N5 155°; C3-C4-N5-N6 -125°; N5-N6-C7-C8 9°; hydrogen bond O1-H···N16 1.97 Å,0.000
2,H17-O1-C2-C3 -74°; O1-C2-C3-C4 52°; C2-C3-C4-N5 57°; C3-C4-N5-N6 -96°; N5-N6-C7-C8 19°; hydrogen bond O1-H···N6 2.22 Å,0.009
3,H17-O1-C2-C3 62°; O1-C2-C3-C4 -67°; C2-C3-C4-N5 89°; C3-C4-N5-N6 -97°; N5-N6-C7-C8 174°; hydrogen bond O1-H···N6 2.13 Å,0.061
4,H17-O1-C2-C3 176°; O1-C2-C3-C4 178°; C2-C3-C4-N5 68°; C3-C4-N5-N6 -126°; N5-N6-C7-C8 -172°,0.080
5,H17-O1-C2-C3 63°; O1-C2-C3-C4 -177°; C2-C3-C4-N5 -178°; C3-C4-N5-N6 -117°; N5-N6-C7-C8 -1°,0.095

C#C[C@@]1(CC[C@@H](C)c2ccc([N+](=O)[O-])o2)CCC[C@@H](C(C)C)CC1

conformer,shape,ΔE (eV)
1,C2-C3-C4-C5 54°; C3-C4-C5-C6 -178°; C4-C5-C6-C7 177°; C5-C6-C8-C9 125°; C10-C11-N12-O13 -179°,0.000
2,C2-C3-C4-C5 -65°; C3-C4-C5-C6 168°; C4-C5-C6-C7 167°; C5-C6-C8-C9 -13°; C10-C11-N12-O13 1°,0.018
3,C2-C3-C4-C5 -63°; C3-C4-C5-C6 170°; C4-C5-C6-C7 63°; C5-C6-C8-C9 113°; C10-C11-N12-O13 0°,0.034
4,C2-C3-C4-C5 59°; C3-C4-C5-C6 -163°; C4-C5-C6-C7 -54°; C5-C6-C8-C9 9°; C10-C11-N12-O13 1°,0.047
5,C2-C3-C4-C5 57°; C3-C4-C5-C6 -169°; C4-C5-C6-C7 -180°; C5-C6-C8-C9 121°; C10-C11-N12-O13 0°,0.068

C#C[C@@]1(CC[C@H](C)c2ccc([N+](=O)[O-])o2)CCC[C@@H](C(C)C)CC1

conformer,shape,ΔE (eV)
1,C2-C3-C4-C5 -173°; C3-C4-C5-C6 -172°; C4-C5-C6-C7 -168°; C5-C6-C8-C9 17°; C10-C11-N12-O13 1°,0.000
2,C2-C3-C4-C5 -54°; C3-C4-C5-C6 -179°; C4-C5-C6-C7 -67°; C5-C6-C8-C9 -112°; C10-C11-N12-O13 -179°,0.002
3,C2-C3-C4-C5 64°; C3-C4-C5-C6 -156°; C4-C5-C6-C7 -175°; C5-C6-C8-C9 -125°; C10-C11-N12-O13 177°,0.024
4,C2-C3-C4-C5 62°; C3-C4-C5-C6 -173°; C4-C5-C6-C7 -65°; C5-C6-C8-C9 5°; C10-C11-N12-O13 0°,0.040
5,C2-C3-C4-C5 176°; C3-C4-C5-C6 167°; C4-C5-C6-C7 53°; C5-C6-C8-C9 -9°; C10-C11-N12-O13 180°,0.053

C=CCC(=O)C(=O)C(C)(C)C

conformer,shape,ΔE (eV)
1,C1-C2-C3-C4 106°; C2-C3-C4-O5 -119°; C3-C4-C6-O7 21°; C4-C6-C8-C9 -70°,0.000
2,C1-C2-C3-C4 105°; C2-C3-C4-O5 -122°; C3-C4-C6-O7 25°; C4-C6-C8-C9 49°,0.001
3,C1-C2-C3-C4 -125°; C2-C3-C4-O5 -4°; C3-C4-C6-O7 8°; C4-C6-C8-C9 56°,0.009

CC(C)(C)c1cccc(CB(O)O)c1

conformer,shape,ΔE (eV)
1,C1-C2-C5-C6 120°; C8-C9-C10-B11 101°; C9-C10-B11-O12 -171°; C10-B11-O12-H29 -179°; C10-B11-O13-H30 -2°,0.000
2,C1-C2-C5-C6 0°; C8-C9-C10-B11 77°; C9-C10-B11-O12 173°; C10-B11-O12-H29 179°; C10-B11-O13-H30 1°,0.003
3,C1-C2-C5-C6 61°; C8-C9-C10-B11 100°; C9-C10-B11-O12 6°; C10-B11-O12-H29 -1°; C10-B11-O13-H30 -179°,0.004
4,C1-C2-C5-C6 60°; C8-C9-C10-B11 -78°; C9-C10-B11-O12 10°; C10-B11-O12-H29 -1°; C10-B11-O13-H30 -179°,0.005
5,C1-C2-C5-C6 1°; C8-C9-C10-B11 85°; C9-C10-B11-O12 90°; C10-B11-O12-H29 -176°; C10-B11-O13-H30 176°,0.213